**Computed bond strengths (isolated molecules, 298.15 K, ±2 kJ/mol)**

Nc1cnccc1F:

bond  radicals formed                      bond dissociation enthalpy (kJ/mol)
C-N   [NH2] (amino radical) + Fc1[c]cncc1  444
C-F   Nc1[c]ccnc1 + [F] (fluorine atom)    528
N-H   [NH]c1cnccc1F + [H] (hydrogen atom)  383
C-H   Nc1[c]nccc1F + [H] (hydrogen atom)   447
C-H   Nc1cn[c]cc1F + [H] (hydrogen atom)   454
C-H   Nc1cnc[c]c1F + [H] (hydrogen atom)   482

O=Cc1ccncc1F:

bond  radicals formed                        bond dissociation enthalpy (kJ/mol)
C-C   [CH]=O (formyl radical) + Fc1[c]ccnc1  408
C-F   O=Cc1[c]cncc1 + [F] (fluorine atom)    528
C-H   O=[C]c1ccncc1F + [H] (hydrogen atom)   385
C-H   O=Cc1[c]cncc1F + [H] (hydrogen atom)   483
C-H   O=Cc1c[c]ncc1F + [H] (hydrogen atom)   457
C-H   O=Cc1ccn[c]c1F + [H] (hydrogen atom)   453

O=Cc1ccncc1O:

bond  radicals formed                          bond dissociation enthalpy (kJ/mol)
C-C   [CH]=O (formyl radical) + Oc1[c]ccnc1    432
C-O   O=Cc1[c]cncc1 + [OH] (hydroxyl radical)  498
C-H   O=[C]c1ccncc1O + [H] (hydrogen atom)     391
C-H   O=Cc1[c]cncc1O + [H] (hydrogen atom)     474
C-H   O=Cc1c[c]ncc1O + [H] (hydrogen atom)     457
C-H   O=Cc1ccn[c]c1O + [H] (hydrogen atom)     452
O-H   [O]c1cnccc1C=O + [H] (hydrogen atom)     396

O=Cc1cnccc1S:

bond  radicals formed                          bond dissociation enthalpy (kJ/mol)
C-C   [CH]=O (formyl radical) + Sc1[c]cncc1    420
C-S   O=Cc1[c]ccnc1 + [SH] (sulfanyl radical)  379
C-H   O=[C]c1cnccc1S + [H] (hydrogen atom)     384
C-H   O=Cc1[c]nccc1S + [H] (hydrogen atom)     447
C-H   O=Cc1cn[c]cc1S + [H] (hydrogen atom)     453
C-H   O=Cc1cnc[c]c1S + [H] (hydrogen atom)     478
S-H   O=Cc1cnccc1[S] + [H] (hydrogen atom)     353

OCc1ccncc1F:

bond  radicals formed                           bond dissociation enthalpy (kJ/mol)
C-O   [OH] (hydroxyl radical) + [CH2]c1ccncc1F  342
C-C   [CH2]O + Fc1[c]ccnc1                      424
C-F   OCc1[c]cncc1 + [F] (fluorine atom)        525
O-H   [O]Cc1ccncc1F + [H] (hydrogen atom)       440
C-H   O[CH]c1ccncc1F + [H] (hydrogen atom)      346
C-H   OCc1[c]cncc1F + [H] (hydrogen atom)       477
C-H   OCc1c[c]ncc1F + [H] (hydrogen atom)       453
C-H   OCc1ccn[c]c1F + [H] (hydrogen atom)       453

OCc1cnccc1F:

bond  radicals formed                           bond dissociation enthalpy (kJ/mol)
C-O   [OH] (hydroxyl radical) + [CH2]c1cnccc1F  338
C-C   [CH2]O + Fc1[c]cncc1                      424
C-F   OCc1[c]ccnc1 + [F] (fluorine atom)        527
O-H   [O]Cc1cnccc1F + [H] (hydrogen atom)       439
C-H   O[CH]c1cnccc1F + [H] (hydrogen atom)      347
C-H   OCc1[c]nccc1F + [H] (hydrogen atom)       450
C-H   OCc1cn[c]cc1F + [H] (hydrogen atom)       450
C-H   OCc1cnc[c]c1F + [H] (hydrogen atom)       484

OCc1cnccc1S:

bond  radicals formed                           bond dissociation enthalpy (kJ/mol)
C-O   [OH] (hydroxyl radical) + [CH2]c1cnccc1S  345
C-C   [CH2]O + Sc1[c]cncc1                      424
C-S   OCc1[c]ccnc1 + [SH] (sulfanyl radical)    376
O-H   [O]Cc1cnccc1S + [H] (hydrogen atom)       447
C-H   O[CH]c1cnccc1S + [H] (hydrogen atom)      356
C-H   OCc1[c]nccc1S + [H] (hydrogen atom)       447
C-H   OCc1cn[c]cc1S + [H] (hydrogen atom)       450
C-H   OCc1cnc[c]c1S + [H] (hydrogen atom)       476
S-H   OCc1cnccc1[S] + [H] (hydrogen atom)       354

Oc1ccncc1Br:

bond  radicals formed                         bond dissociation enthalpy (kJ/mol)
C-O   [OH] (hydroxyl radical) + Brc1[c]ccnc1  484
C-Br  Oc1[c]cncc1 + [Br] (bromine atom)       352
O-H   [O]c1ccncc1Br + [H] (hydrogen atom)     400
C-H   Oc1[c]cncc1Br + [H] (hydrogen atom)     482
C-H   Oc1c[c]ncc1Br + [H] (hydrogen atom)     453
C-H   Oc1ccn[c]c1Br + [H] (hydrogen atom)     452